Reaction enthalpies from bond strengths, calculated (gas phase, 298.15 K, bond dissociation enthalpies in kJ/mol, machine-learned potential, ±2 kJ/mol):

C=CC1CC(=O)NC1=O + C -> CC=CC1CC(=O)NC1=O + [H][H]: ΔH 41.9 kJ/mol
  broken: C-H in C=CC1CC(=O)NC1=O 463.3, C-H in C 438.0
  formed: C-C in CC=CC1CC(=O)NC1=O 424.0, H-H in [H][H] 435.4